## Computed isomers (gas phase, 298.15 K)

### C9H11NO3S (±3 kJ/mol)

isomer,enthalpy above the lowest of these (kJ/mol)
CC(=O)CNS(=O)(=O)c1ccccc1,0.0
COCCC(=O)O/N=C\c1cccs1,177.0

### C13H19N3OS2 (±1.2 kJ/mol)

isomer,enthalpy above the lowest of these (kJ/mol)
O[C@H](c1cnnnc1)[C@H]1CC[C@H]2CCSC[C@H]2SC1,5.0
O[C@H](c1cnnnc1)[C@@H]1CC[C@H]2CCSC[C@H]2SC1,7.3
O[C@H](c1cnnnc1)[C@H]1CC[C@H]2CCSC[C@@H]2SC1,0.0
O[C@H](c1cnnnc1)[C@H]1CC[C@@H]2CCSC[C@@H]2SC1,14.2

### C9H8F3NO2 (±1 kJ/mol)

isomer,enthalpy above the lowest of these (kJ/mol)
O[C@H](/C=C/c1ccncc1)OC(F)(F)F,0.0
O[C@H](/C=C\c1ccncc1)OC(F)(F)F,8.1

### C2H5BN2O4 (±0.8 kJ/mol)

isomer,enthalpy above the lowest of these (kJ/mol)
O=[N+]([O-])[C@H]1N[C@@H]1B(O)O,0.0
O=[N+]([O-])[C@H]1N[C@H]1B(O)O,9.9

### C10H7ClN2 (±2 kJ/mol)

isomer,enthalpy above the lowest of these (kJ/mol)
Clc1cnc(-c2ccccc2)nc1,14.7
Clc1nccc(-c2ccccc2)n1,9.3
C=C(Cl)c1ccc2ncncc2c1,51.1
Clc1ccnc(-c2ccccc2)n1,0.0
Clc1ccc(-c2ncccn2)cc1,5.6
Clc1cc(-c2ccccc2)ncn1,5.8
Clc1cnc(-c2ccccc2)cn1,30.7
Clc1ccc(-c2ccncn2)cc1,12.6
Clc1ncc(-c2ccccc2)cn1,20.0
Clc1ccc(-c2ccccc2)nn1,108.3

### C13H13ClO (±3 kJ/mol)

isomer,enthalpy above the lowest of these (kJ/mol)
Clc1ccc([C@H]2C[C@@H]2/C=C/[C@H]2CO2)cc1,139.5
Clc1ccc([C@H]2CCC=C2[C@H]2CO2)cc1,40.4
C=CC/C=C/C(=O)Cc1ccc(Cl)cc1,0.0
C=C(C)[C@H](C=O)/C=C/c1ccc(Cl)cc1,11.6

### C12H22N2O2 (±1.1 kJ/mol)

isomer,enthalpy above the lowest of these (kJ/mol)
C[C@H]1CNCC[C@H]1OC(=O)N1CCCCC1,0.6
C[C@H]1CNCC[C@@H]1OC(=O)N1CCCCC1,0.0

### C13H19BN2O5 (±1.3 kJ/mol)

isomer,enthalpy above the lowest of these (kJ/mol)
CNc1cnc(C(=O)[C@]2(B(O)O)CC[C@]2(O)OC)cc1C,2.4
CNc1cnc(C(=O)[C@]2(B(O)O)CC[C@@]2(O)OC)cc1C,0.0